Enthalpies of homolysis, calculated (isolated molecules, 298.15 K, from a machine-learned potential, ±2 kJ/mol):

OCOc1cccc(S)c1:

bond  radicals formed                             enthalpy of homolysis (kJ/mol)
C-O   hydroxyl radical, [OH] + [CH2]Oc1cccc(S)c1  411
C-O   [CH2]O + [O]c1cccc(S)c1                     293
C-O   [O]CO + Sc1c[c]ccc1                         418
C-S   OCOc1c[c]ccc1 + sulfanyl radical, [SH]      366
O-H   [O]COc1cccc(S)c1 + hydrogen atom, [H]       443
C-H   O[CH]Oc1cccc(S)c1 + hydrogen atom, [H]      405
C-H   OCOc1[c]ccc(S)c1 + hydrogen atom, [H]       475
C-H   OCOc1c[c]cc(S)c1 + hydrogen atom, [H]       471
C-H   OCOc1cc[c]c(S)c1 + hydrogen atom, [H]       476
S-H   OCOc1cccc([S])c1 + hydrogen atom, [H]       336
C-H   OCOc1[c]c(S)ccc1 + hydrogen atom, [H]       474

OCc1cccc(OCC(F)(F)F)c1:

bond  radicals formed                                     enthalpy of homolysis (kJ/mol)
C-O   hydroxyl radical, [OH] + [CH2]c1cccc(OCC(F)(F)F)c1  341
C-C   [CH2]O + FC(F)(F)COc1c[c]ccc1                       416
C-O   OCc1c[c]ccc1 + [O]CC(F)(F)F                         427
C-O   [O]c1cccc(CO)c1 + [CH2]C(F)(F)F                     275
C-C   [CH2]Oc1cccc(CO)c1 + F[C](F)F                       398
C-F   OCc1cccc(OC[C](F)F)c1 + fluorine atom, [F]          532
O-H   [O]Cc1cccc(OCC(F)(F)F)c1 + hydrogen atom, [H]       439
C-H   O[CH]c1cccc(OCC(F)(F)F)c1 + hydrogen atom, [H]      346
C-H   OCc1[c]ccc(OCC(F)(F)F)c1 + hydrogen atom, [H]       476
C-H   OCc1c[c]cc(OCC(F)(F)F)c1 + hydrogen atom, [H]       472
C-H   OCc1cc[c]c(OCC(F)(F)F)c1 + hydrogen atom, [H]       474
C-H   OCc1cccc(O[CH]C(F)(F)F)c1 + hydrogen atom, [H]      407
C-H   OCc1[c]c(OCC(F)(F)F)ccc1 + hydrogen atom, [H]       475

OCc1cccc(OCCl)c1:

bond  radicals formed                               enthalpy of homolysis (kJ/mol)
C-O   hydroxyl radical, [OH] + [CH2]c1cccc(OCCl)c1  341
C-C   [CH2]O + ClCOc1c[c]ccc1                       416
C-O   OCc1c[c]ccc1 + [O]CCl                         419
C-O   [O]c1cccc(CO)c1 + [CH2]Cl                     274
C-Cl  [CH2]Oc1cccc(CO)c1 + chlorine atom, [Cl]      346
O-H   [O]Cc1cccc(OCCl)c1 + hydrogen atom, [H]       440
C-H   O[CH]c1cccc(OCCl)c1 + hydrogen atom, [H]      349
C-H   OCc1[c]ccc(OCCl)c1 + hydrogen atom, [H]       476
C-H   OCc1c[c]cc(OCCl)c1 + hydrogen atom, [H]       472
C-H   OCc1cc[c]c(OCCl)c1 + hydrogen atom, [H]       474
C-H   OCc1cccc(O[CH]Cl)c1 + hydrogen atom, [H]      406
C-H   OCc1[c]c(OCCl)ccc1 + hydrogen atom, [H]       475